**Geometry (computed, gas phase, Å, at the energy minimum)**

32
C8H10F3N5O4S2
H 1.440 2.368 1.175
F -4.214 0.180 1.114
C -0.456 -0.365 0.574
H 0.850 0.688 -1.486
C -3.474 0.917 1.953
O -2.184 0.568 1.937
N 1.961 -3.828 -0.737
N 2.191 -2.556 -0.325
H 1.654 -0.280 1.163
C -0.675 -1.353 -0.535
N -0.924 -1.135 -1.768
C 0.638 1.650 1.318
H -0.537 -0.924 1.505
N 1.501 0.562 -0.719
O 3.826 0.067 -0.088
H -2.234 0.743 -0.125
F -3.672 2.196 1.603
S 2.905 -0.069 -1.158
O 3.178 0.373 -2.483
H -1.216 2.846 1.265
N 2.178 -4.053 -1.980
S 2.692 -2.674 -2.772
H -0.552 2.418 -0.312
F -3.939 0.744 3.176
H -1.205 0.256 -2.991
C -1.501 0.773 0.673
O -0.966 0.252 -2.060
H -0.623 -2.409 -0.306
C 2.595 -1.813 -1.323
C -0.697 2.069 0.712
H 0.520 1.463 2.386
C 0.939 0.327 0.614
SMILES: O=S(=O)(N[C@H]1CC[C@H](OC(F)(F)F)[C@H]1/C=N\O)c1nnns1